Computed bond lengths and angles (isolated molecules, atoms numbered as in the SMILES, hydrogens last)

COCC(=O)[C@H]1C[C@H]([C@@H](Cl)c2cn[nH]n2)N[C@H]1F:

| bond | length (Å) |
| --- | --- |
| C1-O2 | 1.411 |
| O2-C3 | 1.406 |
| C3-C4 | 1.515 |
| C4=O5 | 1.208 |
| C4-C6 | 1.520 |
| C6-C7 | 1.536 |
| C7-C8 | 1.529 |
| C8-C9 | 1.519 |
| C9-Cl10 | 1.798 |
| C9-C11 | 1.486 |
| C11:C12 | 1.404 |
| C12:N13 | 1.331 |
| N13:N14 | 1.322 |
| N14:N15 | 1.321 |
| C8-N16 | 1.463 |
| N16-C17 | 1.409 |
| C17-F18 | 1.424 |
| C17-C6 | 1.533 |
| N15:C11 | 1.334 |
| C1-H19 | 1.093 |
| C1-H20 | 1.086 |
| C1-H21 | 1.093 |
| C3-H22 | 1.096 |
| C3-H23 | 1.095 |
| C6-H24 | 1.090 |
| C7-H25 | 1.085 |
| C7-H26 | 1.089 |
| C8-H27 | 1.096 |
| C9-H28 | 1.087 |
| C12-H29 | 1.075 |
| N14-H30 | 1.004 |
| N16-H31 | 1.011 |
| C17-H32 | 1.084 |

| angle | value (degrees) |
| --- | --- |
| C1-O2-C3 | 111.3 |
| O2-C3-C4 | 110.8 |
| C3-C4-O5 | 119.2 |
| C3-C4-C6 | 117.9 |
| O5-C4-C6 | 122.9 |
| C4-C6-C7 | 113.7 |
| C4-C6-C17 | 111.5 |
| C7-C6-C17 | 104.9 |
| C6-C7-C8 | 104.6 |
| C7-C8-C9 | 114.2 |
| C7-C8-N16 | 101.9 |
| C9-C8-N16 | 109.4 |
| C8-C9-Cl10 | 108.6 |
| C8-C9-C11 | 112.7 |

COCC(=O)[C@H]1C[C@@H]([C@H](Cl)c2cn[nH]n2)N[C@H]1F:

| bond | length (Å) |
| --- | --- |
| C1-O2 | 1.412 |
| O2-C3 | 1.407 |
| C3-C4 | 1.516 |
| C4=O5 | 1.208 |
| C4-C6 | 1.513 |
| C6-C7 | 1.530 |
| C7-C8 | 1.541 |
| C8-C9 | 1.536 |
| C9-Cl10 | 1.790 |
| C9-C11 | 1.495 |
| C11:C12 | 1.402 |
| C12:N13 | 1.333 |
| N13:N14 | 1.319 |
| N14:N15 | 1.323 |
| C8-N16 | 1.463 |
| N16-C17 | 1.401 |
| C17-F18 | 1.431 |
| C17-C6 | 1.521 |
| N15:C11 | 1.337 |
| C1-H19 | 1.094 |
| C1-H20 | 1.086 |
| C1-H21 | 1.093 |
| C3-H22 | 1.094 |
| C3-H23 | 1.098 |
| C6-H24 | 1.091 |
| C7-H25 | 1.086 |
| C7-H26 | 1.088 |
| C8-H27 | 1.091 |
| C9-H28 | 1.088 |
| C12-H29 | 1.073 |
| N14-H30 | 1.004 |
| N16-H31 | 1.010 |
| C17-H32 | 1.084 |

| angle | value (degrees) |
| --- | --- |
| C1-O2-C3 | 111.3 |
| O2-C3-C4 | 110.7 |
| C3-C4-O5 | 119.4 |
| C3-C4-C6 | 117.9 |
| O5-C4-C6 | 122.7 |
| C4-C6-C7 | 113.8 |
| C4-C6-C17 | 113.0 |
| C7-C6-C17 | 102.9 |
| C6-C7-C8 | 105.2 |
| C7-C8-C9 | 112.4 |
| C7-C8-N16 | 103.9 |
| C9-C8-N16 | 111.7 |
| C8-C9-Cl10 | 108.8 |
| C8-C9-C11 | 112.6 |

COCC(=O)[C@H]1C[C@H](O)[C@@H](N)[C@@H]1P(C)C:

| bond | length (Å) |
| --- | --- |
| C1-O2 | 1.418 |
| O2-C3 | 1.419 |
| C3-C4 | 1.526 |
| C4=O5 | 1.214 |
| C4-C6 | 1.509 |
| C6-C7 | 1.543 |
| C7-C8 | 1.525 |
| C8-O9 | 1.416 |
| C8-C10 | 1.529 |
| C10-N11 | 1.463 |
| C10-C12 | 1.541 |
| C12-P13 | 1.848 |
| P13-C14 | 1.835 |
| P13-C15 | 1.835 |
| C12-C6 | 1.557 |
| C1-H16 | 1.093 |
| C1-H17 | 1.091 |
| C1-H18 | 1.086 |
| C3-H19 | 1.088 |
| C3-H20 | 1.093 |
| C6-H21 | 1.093 |
| C7-H22 | 1.087 |
| C7-H23 | 1.090 |
| C8-H24 | 1.090 |
| O9-H25 | 0.965 |
| C10-H26 | 1.096 |
| N11-H27 | 1.013 |
| N11-H28 | 1.012 |
| C12-H29 | 1.092 |
| C14-H30 | 1.091 |
| C14-H31 | 1.090 |
| C14-H32 | 1.089 |
| C15-H33 | 1.090 |
| C15-H34 | 1.089 |
| C15-H35 | 1.092 |

| angle | value (degrees) |
| --- | --- |
| C1-O2-C3 | 113.1 |
| O2-C3-C4 | 109.2 |
| C3-C4-O5 | 120.1 |
| C3-C4-C6 | 118.0 |
| O5-C4-C6 | 121.9 |
| C4-C6-C7 | 111.5 |
| C4-C6-C12 | 114.3 |
| C7-C6-C12 | 105.2 |
| C6-C7-C8 | 103.8 |
| C7-C8-O9 | 112.6 |
| C7-C8-C10 | 103.0 |
| O9-C8-C10 | 111.8 |
| C8-C10-N11 | 108.9 |
| C8-C10-C12 | 103.9 |

COCC(=O)[C@H]1C[C@@H](O)[C@H](N)[C@H]1P(C)C:

| bond | length (Å) |
| --- | --- |
| C1-O2 | 1.411 |
| O2-C3 | 1.406 |
| C3-C4 | 1.517 |
| C4=O5 | 1.212 |
| C4-C6 | 1.510 |
| C6-C7 | 1.524 |
| C7-C8 | 1.518 |
| C8-O9 | 1.417 |
| C8-C10 | 1.528 |
| C10-N11 | 1.455 |
| C10-C12 | 1.544 |
| C12-P13 | 1.862 |
| P13-C14 | 1.833 |
| P13-C15 | 1.837 |
| C12-C6 | 1.566 |
| C1-H16 | 1.094 |
| C1-H17 | 1.086 |
| C1-H18 | 1.093 |
| C3-H19 | 1.095 |
| C3-H20 | 1.096 |
| C6-H21 | 1.093 |
| C7-H22 | 1.091 |
| C7-H23 | 1.090 |
| C8-H24 | 1.099 |
| O9-H25 | 0.959 |
| C10-H26 | 1.093 |
| N11-H27 | 1.013 |
| N11-H28 | 1.014 |
| C12-H29 | 1.091 |
| C14-H30 | 1.090 |
| C14-H31 | 1.089 |
| C14-H32 | 1.089 |
| C15-H33 | 1.090 |
| C15-H34 | 1.089 |
| C15-H35 | 1.091 |

| angle | value (degrees) |
| --- | --- |
| C1-O2-C3 | 111.3 |
| O2-C3-C4 | 110.7 |
| C3-C4-O5 | 119.1 |
| C3-C4-C6 | 118.1 |
| O5-C4-C6 | 122.8 |
| C4-C6-C7 | 114.1 |
| C4-C6-C12 | 115.3 |
| C7-C6-C12 | 104.4 |
| C6-C7-C8 | 101.3 |
| C7-C8-O9 | 116.0 |
| C7-C8-C10 | 103.9 |
| O9-C8-C10 | 108.5 |
| C8-C10-N11 | 116.7 |
| C8-C10-C12 | 105.2 |

COCC(=O)C1CSCCCSC1:

| bond | length (Å) |
| --- | --- |
| C1-O2 | 1.411 |
| O2-C3 | 1.402 |
| C3-C4 | 1.520 |
| C4=O5 | 1.210 |
| C4-C6 | 1.520 |
| C6-C7 | 1.543 |
| C7-S8 | 1.816 |
| S8-C9 | 1.813 |
| C9-C10 | 1.524 |
| C10-C11 | 1.522 |
| C11-S12 | 1.816 |
| S12-C13 | 1.807 |
| C13-C6 | 1.526 |
| C1-H14 | 1.093 |
| C1-H15 | 1.085 |
| C1-H16 | 1.094 |
| C3-H17 | 1.098 |
| C3-H18 | 1.095 |
| C6-H19 | 1.091 |
| C7-H20 | 1.090 |
| C7-H21 | 1.089 |
| C9-H22 | 1.090 |
| C9-H23 | 1.088 |
| C10-H24 | 1.093 |
| C10-H25 | 1.092 |
| C11-H26 | 1.088 |
| C11-H27 | 1.089 |
| C13-H28 | 1.089 |
| C13-H29 | 1.090 |

| angle | value (degrees) |
| --- | --- |
| C1-O2-C3 | 111.7 |
| O2-C3-C4 | 110.8 |
| C3-C4-O5 | 118.8 |
| C3-C4-C6 | 117.5 |
| O5-C4-C6 | 123.6 |
| C4-C6-C7 | 108.5 |
| C4-C6-C13 | 109.0 |
| C7-C6-C13 | 115.1 |
| C6-C7-S8 | 116.2 |
| C7-S8-C9 | 103.1 |
| S8-C9-C10 | 115.4 |
| C9-C10-C11 | 114.5 |
| C10-C11-S12 | 111.9 |
| C11-S12-C13 | 102.6 |

COCC(=O)C[C@H](C)CCOc1ccsn1:

| bond | length (Å) |
| --- | --- |
| C1-O2 | 1.409 |
| O2-C3 | 1.406 |
| C3-C4 | 1.516 |
| C4=O5 | 1.212 |
| C4-C6 | 1.507 |
| C6-C7 | 1.526 |
| C7-C8 | 1.524 |
| C7-C9 | 1.534 |
| C9-C10 | 1.518 |
| C10-O11 | 1.440 |
| O11-C12 | 1.337 |
| C12:C13 | 1.427 |
| C13:C14 | 1.362 |
| C14:S15 | 1.705 |
| S15:N16 | 1.651 |
| N16:C12 | 1.312 |
| C1-H17 | 1.094 |
| C1-H18 | 1.086 |
| C1-H19 | 1.095 |
| C3-H20 | 1.099 |
| C3-H21 | 1.095 |
| C6-H22 | 1.096 |
| C6-H23 | 1.088 |
| C7-H24 | 1.092 |
| C8-H25 | 1.090 |
| C8-H26 | 1.091 |
| C8-H27 | 1.091 |
| C9-H28 | 1.094 |
| C9-H29 | 1.088 |
| C10-H30 | 1.090 |
| C10-H31 | 1.087 |
| C13-H32 | 1.077 |
| C14-H33 | 1.078 |

| angle | value (degrees) |
| --- | --- |
| C1-O2-C3 | 111.1 |
| O2-C3-C4 | 111.2 |
| C3-C4-O5 | 118.7 |
| C3-C4-C6 | 118.1 |
| O5-C4-C6 | 123.2 |
| C4-C6-C7 | 113.8 |
| C6-C7-C8 | 109.9 |
| C6-C7-C9 | 113.0 |
| C8-C7-C9 | 112.2 |
| C7-C9-C10 | 116.7 |
| C9-C10-O11 | 114.1 |
| C10-O11-C12 | 116.9 |
| O11-C12-C13 | 119.8 |
| O11-C12-N16 | 123.1 |